Computed binding of pairs of molecules (isolated molecules, best geometry found, against the relaxed molecules far apart, ±0.004 eV)

pair: interaction energy (eV)
CCNC(N)=S with methylamine (CN): -0.444

21
CCNC(N)=S and CN, interaction energy -0.444 eV
C 2.0594 1.1155 0.0839
C 0.7909 1.4077 0.8611
N -0.1542 0.3251 0.6797
C -1.3665 0.2760 1.2387
N -1.7104 1.3194 2.0357
S -2.4308 -1.0061 1.0171
H 2.7714 1.9287 0.2062
H 2.5213 0.1949 0.4359
H 1.8414 1.0034 -0.9769
H 1.0217 1.5295 1.9233
H 0.3550 2.3481 0.5080
H 0.1188 -0.4825 0.1110
H -1.1980 2.1820 2.0176
H -2.6659 1.3383 2.3396
C -0.4564 -1.6545 -2.2595
N 0.1308 -2.0493 -0.9782
H 0.3111 -1.2089 -2.8902
H -0.9207 -2.4758 -2.8094
H -1.2206 -0.9035 -2.0689
H 0.8055 -2.7906 -1.1057
H -0.6035 -2.3974 -0.3692